**Computed enthalpies of isomers of C13H19F3N3O2P (gas phase, 298.15 K, machine-learned potential, ±0.014 eV)**

| isomer | relative enthalpy (eV) |
| --- | --- |
| CP(C)[C@@]1(C)[C@@H]2C[C@@H]2C[C@H](C(F)(F)F)[C@H]1COc1nnno1 | 0.000 |
| CP(C)[C@@]1(C)[C@@H]2C[C@@H]2C[C@H](C(F)(F)F)[C@@H]1COc1nnno1 | 0.005 |
| CP(C)[C@@]1(C)[C@@H]2C[C@H]2C[C@H](C(F)(F)F)[C@@H]1COc1nnno1 | 1.146 |